Conformers, computed (gas phase, atoms numbered as in the SMILES, hydrogens last, ±0.1 kcal/mol)

**N[C@@H](C=O)/C=C\C(F)(F)F**

conformer: shape | ΔE (kcal/mol)
1: H11-N1-C2-C3 27°; N1-C2-C3-O4 -11°; N1-C2-C5-C6 144°; C5-C6-C7-F8 -67° | 0.00
2: H11-N1-C2-C3 144°; N1-C2-C3-O4 -10°; N1-C2-C5-C6 150°; C5-C6-C7-F8 28° | 0.29
3: H11-N1-C2-C3 -75°; N1-C2-C3-O4 130°; N1-C2-C5-C6 97°; C5-C6-C7-F8 68° | 1.20
4: H11-N1-C2-C3 176°; N1-C2-C3-O4 138°; N1-C2-C5-C6 103°; C5-C6-C7-F8 -49° | 2.74

**N[C@@H]1O[C@@H](Oc2ncns2)SC[C@@H]1C=O**

1: H16-N1-C2-O3 61°; O3-C4-O5-C6 -166°; C4-O5-C6-N7 7°; C12-C13-C14-O15 3° | 0.00
2: H16-N1-C2-O3 52°; O3-C4-O5-C6 -79°; C4-O5-C6-N7 -6°; C12-C13-C14-O15 -7° | 1.05
3: H16-N1-C2-O3 -66°; O3-C4-O5-C6 -167°; C4-O5-C6-N7 1°; C12-C13-C14-O15 -13° | 1.23
4: H16-N1-C2-O3 -67°; O3-C4-O5-C6 -64°; C4-O5-C6-N7 -159°; C12-C13-C14-O15 -24° | 2.10
5: H16-N1-C2-O3 173°; O3-C4-O5-C6 -80°; C4-O5-C6-N7 -4°; C12-C13-C14-O15 -7°; N1 on C2 axial; O5 on C4 equatorial; C14 on C13 equatorial | 2.27

**N[C@@H]1O[C@@H](Oc2ncns2)SC[C@H]1C=O**

1: H16-N1-C2-O3 56°; O3-C4-O5-C6 -156°; C4-O5-C6-N7 10°; C12-C13-C14-O15 5°; N1 on C2 equatorial; O5 on C4 axial; C14 on C13 equatorial | 0.00
2: H16-N1-C2-O3 56°; O3-C4-O5-C6 -76°; C4-O5-C6-N7 -8°; C12-C13-C14-O15 6°; N1 on C2 equatorial; O5 on C4 axial; C14 on C13 equatorial | 0.48
3: H16-N1-C2-O3 56°; O3-C4-O5-C6 -58°; C4-O5-C6-N7 -163°; C12-C13-C14-O15 2°; N1 on C2 equatorial; O5 on C4 axial; C14 on C13 equatorial | 1.30
4: H16-N1-C2-O3 60°; O3-C4-O5-C6 -57°; C4-O5-C6-N7 -165°; C12-C13-C14-O15 -91°; N1 on C2 equatorial; O5 on C4 axial; C14 on C13 equatorial | 1.69

**Oc1cc(S)cnc1SCF**

1: H12-O1-C2-C3 172°; C3-C4-S5-H14 -177°; N7-C8-S9-C10 -58°; C8-S9-C10-F11 -76° | 0.00
2: H12-O1-C2-C3 173°; C3-C4-S5-H14 2°; N7-C8-S9-C10 -60°; C8-S9-C10-F11 -77° | 0.28
3: H12-O1-C2-C3 1°; C3-C4-S5-H14 176°; N7-C8-S9-C10 4°; C8-S9-C10-F11 82° | 2.72
4: H12-O1-C2-C3 -173°; C3-C4-S5-H14 9°; N7-C8-S9-C10 53°; C8-S9-C10-F11 165° | 4.13

**C=C[C@@H]1NCO[C@@]1(S)O[C@@H](C=O)NC(=O)COC(F)(F)F**

1: C1-C2-C3-N4 -15°; O6-C7-S8-H29 165°; O6-C7-O9-C10 -68°; C7-O9-C10-C11 94°; O9-C10-C11-O12 122° | 0.00
2: C1-C2-C3-N4 -12°; O6-C7-S8-H29 46°; O6-C7-O9-C10 -54°; C7-O9-C10-C11 138°; O9-C10-C11-O12 121° | 1.78
3: C1-C2-C3-N4 -9°; O6-C7-S8-H29 -44°; O6-C7-O9-C10 -56°; C7-O9-C10-C11 93°; O9-C10-C11-O12 114° | 3.72
4: C1-C2-C3-N4 -134°; O6-C7-S8-H29 176°; O6-C7-O9-C10 44°; C7-O9-C10-C11 151°; O9-C10-C11-O12 123° | 4.11
5: C1-C2-C3-N4 -12°; O6-C7-S8-H29 26°; O6-C7-O9-C10 -54°; C7-O9-C10-C11 -64°; O9-C10-C11-O12 134°; hydrogen bond N13-H···O6 2.23 Å | 4.91

**C=C[C@@H]1NCO[C@@]1(S)O[C@H](C=O)NC(=O)COC(F)(F)F**

1: C1-C2-C3-N4 -11°; O6-C7-S8-H29 39°; O6-C7-O9-C10 -69°; C7-O9-C10-C11 -165°; O9-C10-C11-O12 -126° | 0.00
2: C1-C2-C3-N4 -13°; O6-C7-S8-H29 165°; O6-C7-O9-C10 -49°; C7-O9-C10-C11 -146°; O9-C10-C11-O12 27° | 2.27
3: C1-C2-C3-N4 -12°; O6-C7-S8-H29 177°; O6-C7-O9-C10 -56°; C7-O9-C10-C11 -138°; O9-C10-C11-O12 16° | 3.35
4: C1-C2-C3-N4 -138°; O6-C7-S8-H29 177°; O6-C7-O9-C10 -64°; C7-O9-C10-C11 46°; O9-C10-C11-O12 -129° | 3.96
5: C1-C2-C3-N4 -13°; O6-C7-S8-H29 162°; O6-C7-O9-C10 -52°; C7-O9-C10-C11 -118°; O9-C10-C11-O12 13° | 4.14